Calculated forces (±0.9 kJ/mol/Å), one bond to hydrogen stretched or pressed. Atoms in the order of the SMILES, hydrogens last

| molecule | bond | relaxed length (Å) | length (Å) | force on H, away from its neighbour (kJ/mol/Å) | energy above the relaxed shape (kJ/mol) |
| --- | --- | --- | --- | --- | --- |
| O=C(O)COCOCF | C6–H13 | 1.088 | 1.001 | 363.0 | 14.5 |